Computed conformers of CC(=O)OCOc1cccc(C(F)(F)F)c1 (gas phase, atoms numbered as in the SMILES, hydrogens last, from a machine-learned potential, ±0.4 kJ/mol)

| conformer | shape | ΔE (kJ/mol) |
| --- | --- | --- |
| 1 | C1-C2-O4-C5 177°; C2-O4-C5-O6 -83°; O4-C5-O6-C7 -72°; C5-O6-C7-C8 -170°; C10-C11-C12-F13 143° | 0.00 |
| 2 | C1-C2-O4-C5 176°; C2-O4-C5-O6 -82°; O4-C5-O6-C7 -73°; C5-O6-C7-C8 11°; C10-C11-C12-F13 -155° | 1.72 |
| 3 | C1-C2-O4-C5 176°; C2-O4-C5-O6 -83°; O4-C5-O6-C7 -73°; C5-O6-C7-C8 10°; C10-C11-C12-F13 -94° | 1.81 |
| 4 | C1-C2-O4-C5 176°; C2-O4-C5-O6 -82°; O4-C5-O6-C7 -72°; C5-O6-C7-C8 7°; C10-C11-C12-F13 -29° | 1.93 |
| 5 | C1-C2-O4-C5 -180°; C2-O4-C5-O6 179°; O4-C5-O6-C7 76°; C5-O6-C7-C8 172°; C10-C11-C12-F13 -92° | 4.63 |